Computed bond strengths (isolated molecules, 298.15 K, some bonds left out, from a machine-learned potential, ±2 kJ/mol)

**CC(C)C1OC1CCO**

bond: radicals formed, bond dissociation enthalpy (kJ/mol)
O-H: CC(C)C1OC1CC[O] + [H] (hydrogen atom), 444
C-H: CC(C)[C]1OC1CCO + [H] (hydrogen atom), 428
C-H: [CH2]C(C)C1OC1CCO + [H] (hydrogen atom), 427
C-H: CC(C)C1O[C]1CCO + [H] (hydrogen atom), 427
C-C: CC(C)C1[CH]O1 + [CH2]CO, 409
C-H: CC(C)C1OC1[CH]CO + [H] (hydrogen atom), 408
C-O: [CH2]CC1OC1C(C)C + [OH] (hydroxyl radical), 400
C-C: C[CH]C (isopropyl radical) + OCCC1[CH]O1, 400
C-H: C[C](C)C1OC1CCO + [H] (hydrogen atom), 398
C-H: CC(C)C1OC1C[CH]O + [H] (hydrogen atom), 392
C-C: [CH3] (methyl radical) + C[CH]C1OC1CCO, 362
C-C: [CH2]C1OC1C(C)C + [CH2]O, 358

**CCC(C)(C)c1ccc(Cl)cc1**

C-H: CCC(C)(C)c1c[c]c(Cl)cc1 + [H] (hydrogen atom), 477
C-H: CCC(C)(C)c1[c]cc(Cl)cc1 + [H] (hydrogen atom), 466
C-H: [CH2]C(C)(CC)c1ccc(Cl)cc1 + [H] (hydrogen atom), 428
C-H: [CH2]CC(C)(C)c1ccc(Cl)cc1 + [H] (hydrogen atom), 423
C-C: CC[C](C)C + Clc1cc[c]cc1, 416
C-H: C[CH]C(C)(C)c1ccc(Cl)cc1 + [H] (hydrogen atom), 413
C-Cl: CCC(C)(C)c1cc[c]cc1 + [Cl] (chlorine atom), 408
C-C: [CH3] (methyl radical) + [CH2]C(C)(C)c1ccc(Cl)cc1, 376
C-C: CC[C](C)c1ccc(Cl)cc1 + [CH3] (methyl radical), 316
C-C: [CH2]C (ethyl radical) + C[C](C)c1ccc(Cl)cc1, 311

**CCOCP(C)c1ncc(C)cc1C#N**

C-C: CCOCP(C)c1[c]cc(C)cn1 + [C]#N, 556
C-H: CCOCP(C)c1ncc(C)[c]c1C#N + [H] (hydrogen atom), 473
C-H: CCOCP(C)c1n[c]c(C)cc1C#N + [H] (hydrogen atom), 447
C-C: CCOCP(C)c1nc[c]cc1C#N + [CH3] (methyl radical), 440
C-H: [CH2]COCP(C)c1ncc(C)cc1C#N + [H] (hydrogen atom), 429
C-H: [CH2]P(COCC)c1ncc(C)cc1C#N + [H] (hydrogen atom), 413
C-H: C[CH]OCP(C)c1ncc(C)cc1C#N + [H] (hydrogen atom), 400
C-H: [CH2]c1cnc(P(C)COCC)c(C#N)c1 + [H] (hydrogen atom), 378
C-H: CCO[CH]P(C)c1ncc(C)cc1C#N + [H] (hydrogen atom), 377
C-C: [CH3] (methyl radical) + [CH2]OCP(C)c1ncc(C)cc1C#N, 368
C-P: CCOC[P]C + Cc1cn[c]c(C#N)c1, 351
C-O: CC[O] + [CH2]P(C)c1ncc(C)cc1C#N, 336
C-O: [CH2]C (ethyl radical) + Cc1cnc(P(C)C[O])c(C#N)c1, 332
C-P: CCOC[P]c1ncc(C)cc1C#N + [CH3] (methyl radical), 308
C-P: [CH2]OCC + C[P]c1ncc(C)cc1C#N, 275

**OC1CCN(Cl)C1**

O-H: [O]C1CCN(Cl)C1 + [H] (hydrogen atom), 443
C-H: OC1[CH]CN(Cl)C1 + [H] (hydrogen atom), 413
C-H: O[C]1CCN(Cl)C1 + [H] (hydrogen atom), 403
C-O: [OH] (hydroxyl radical) + ClN1C[CH]CC1, 394
Cl-N: OC1CC[N]C1 + [Cl] (chlorine atom), 234

**NCC(Cc1ccco1)=NO**

C-H: NCC(Cc1[c]cco1)=NO + [H] (hydrogen atom), 502
C-H: NCC(Cc1cc[c]o1)=NO + [H] (hydrogen atom), 501
C-H: NCC(Cc1c[c]co1)=NO + [H] (hydrogen atom), 501
N-H: [NH]CC(Cc1ccco1)=NO + [H] (hydrogen atom), 419
C-C: [CH2]C(CN)=NO + [c]1ccco1, 414
C-C: [CH2]N + ON=[C]Cc1ccco1, 379
O-H: NCC(Cc1ccco1)=N[O] + [H] (hydrogen atom), 353
C-C: NC[C]=NO + [CH2]c1ccco1, 337
C-H: NCC([CH]c1ccco1)=NO + [H] (hydrogen atom), 331
C-H: N[CH]C(Cc1ccco1)=NO + [H] (hydrogen atom), 325
C-N: [NH2] (amino radical) + [CH2]C(Cc1ccco1)=NO, 307
N-O: [N]=C(CN)Cc1ccco1 + [OH] (hydroxyl radical), 259